Computed tautomeric equilibria (gas phase, 298.15 K, ±1.4 to 4 kJ/mol)

tautomer A	tautomer B	ΔH (A to B) (kJ/mol)	ΔG (A to B) (kJ/mol)
CP(C)C(N)C(=O)NCCc1ccccc1	CP(C)C(=N)C(O)NCCc1ccccc1	98	100
CP(C)C(N)C(=O)NCCc1ccccc1	CP(C)C(N)=C(O)NCCc1ccccc1	82	80
CP(C)C(N)C(=O)NCCc1ccccc1	CP(C)C(N)C(O)=NCCc1ccccc1	59	61
NC1CCC(=O)N1	NC1CCC(O)=N1	46	47
NC1CCC(=O)N1	NC1CC=C(O)N1	110	111
CC(=O)Nc1ccncc1N(C)C1NCNC2CCSC21	CC(=O)N=c1cc[nH]cc1N(C)C1NCNC2CCSC21	87	86
CC(=O)Nc1ccncc1N(C)C1NCNC2CCSC21	CC(O)=Nc1ccncc1N(C)C1NCNC2CCSC21	58	64
CC(=O)Nc1ccncc1N(C)C1NCNC2CCSC21	C=C(O)Nc1ccncc1N(C)C1NCNC2CCSC21	117	119
CC(=O)Nc1ccncc1N(C)C1NCNC2CCSC21	C=C(O)N=c1cc[nH]cc1N(C)C1NCNC2CCSC21	172	173
CCCSC(C)=O	C=C(O)SCCC	88	91
O=C(O)c1ccnc(Cc2ccccc2)n1	O=C(O)C1=NC(=Cc2ccccc2)NC=C1	73	73
O=C(O)c1ccnc(Cc2ccccc2)n1	O=C(O)C1=CC=NC(=Cc2ccccc2)N1	81	79
CC(=O)n1nccc1Cl	C=C(O)n1nccc1Cl	71	74
C#CCNC(=O)c1cccc(C(=O)OC)c1	C#CCN=C(O)c1cccc(C(=O)OC)c1	53	56
CSC1CC(=O)N(N)C1	CSC1C=C(O)N(N)C1	91	95